Geometry, calculated (isolated molecules, Å, at the energy minimum)

25
C9H10N2O3S
C -2.1451 -0.5988 1.6117
C 2.9488 3.1445 -1.3974
H -0.4249 0.6759 1.7927
H -2.4834 -3.0996 -0.6601
H 2.0820 3.7763 -1.5846
C 1.1382 -0.2247 -0.2191
O -4.5799 -1.6115 2.2235
O -4.4923 -3.0686 0.6232
O 3.7159 0.6242 -1.4576
C -0.8878 -0.1362 1.2506
C -2.0225 -2.2734 -0.1428
H -0.2242 -2.2687 -1.3016
C -0.1930 -0.7298 0.1969
H -2.6995 -0.1592 2.4255
C 1.3117 1.1825 -0.6505
H 3.7897 3.4755 -2.0006
N 1.7945 0.7637 0.6519
H 1.7934 -0.9404 -0.7028
C -2.6911 -1.6587 0.9039
H 3.2132 3.1403 -0.3420
S 2.5734 1.4637 -1.9049
H 2.8019 0.6128 0.5726
H 0.4680 1.8618 -0.6775
C -0.7651 -1.8007 -0.4902
N -4.0219 -2.1507 1.2792

Structure: C[S@@](=O)[C@@H]1N[C@H]1c1ccc([N+](=O)[O-])cc1

20
C7H9NO2S
H -0.4530 0.2134 2.5639
S -0.3810 -1.4498 0.7476
H 2.6058 -0.0303 -0.2223
C 1.9239 0.4368 -0.9109
O 0.1486 1.5269 -1.7082
C -0.4704 0.2041 1.4816
C 0.0884 1.3304 0.6966
H -1.1140 -2.1858 2.8999
H 2.8136 0.1077 -2.9566
C 2.0316 0.5071 -2.3365
H -1.6903 0.6627 -0.0390
H -1.7184 -3.2024 1.5661
C 0.7644 1.0638 -0.5867
C 0.9300 1.1706 -2.7605
O -1.0984 -1.3317 -0.5475
H 0.4420 2.1889 1.2533
H -2.4746 -1.6128 1.8739
C -1.5482 -2.1825 1.9012
N -1.3668 1.1284 0.8143
H 0.5669 1.4544 -3.7303

Structure: C[S@@](=O)[C@@H]1N[C@@H]1c1ccco1